Conformers, calculated (gas phase, atoms numbered as in the SMILES, hydrogens last, ±0.1 kcal/mol)

**c1nnoc1NC[C@@H]1CCN[C@H]2CCCCO[C@@H]12**

| conformer | shape | ΔE (kcal/mol) |
| --- | --- | --- |
| 1 | O4-C5-N6-C7 166°; C5-N6-C7-C8 173°; N6-C7-C8-C9 -163°; hydrogen bond N6-H···O17 2.04 Å | 0.00 |
| 2 | O4-C5-N6-C7 22°; C5-N6-C7-C8 73°; N6-C7-C8-C9 -168°; C7 on C8 equatorial; C13 on C12 axial; O17 on C18 equatorial; hydrogen bond N6-H···O17 2.23 Å | 1.12 |
| 3 | O4-C5-N6-C7 -17°; C5-N6-C7-C8 79°; N6-C7-C8-C9 177°; C7 on C8 axial; C13 on C12 equatorial; O17 on C18 axial | 1.12 |
| 4 | O4-C5-N6-C7 -159°; C5-N6-C7-C8 74°; N6-C7-C8-C9 -172°; hydrogen bond N6-H···O17 2.22 Å | 1.85 |
| 5 | O4-C5-N6-C7 11°; C5-N6-C7-C8 171°; N6-C7-C8-C9 63°; hydrogen bond N6-H···N11 1.93 Å | 2.08 |

**c1nnoc1NC[C@@H]1CCN[C@H]2CCCCO[C@H]12**

| conformer | shape | ΔE (kcal/mol) |
| --- | --- | --- |
| 1 | O4-C5-N6-C7 168°; C5-N6-C7-C8 177°; N6-C7-C8-C9 -172°; C7 on C8 axial; C13 on C12 equatorial; O17 on C18 equatorial; hydrogen bond N6-H···O17 1.98 Å | 0.00 |
| 2 | O4-C5-N6-C7 26°; C5-N6-C7-C8 76°; N6-C7-C8-C9 -165°; C7 on C8 axial; C13 on C12 equatorial; O17 on C18 equatorial; hydrogen bond N6-H···O17 2.13 Å | 0.84 |
| 3 | O4-C5-N6-C7 -163°; C5-N6-C7-C8 67°; N6-C7-C8-C9 177° | 3.24 |
| 4 | O4-C5-N6-C7 24°; C5-N6-C7-C8 68°; N6-C7-C8-C9 170° | 3.31 |
| 5 | O4-C5-N6-C7 13°; C5-N6-C7-C8 -82°; N6-C7-C8-C9 -61°; C7 on C8 axial; C13 on C12 equatorial; O17 on C18 equatorial | 3.49 |

**CN(C)C[C@@H](F)Br**

| conformer | shape | ΔE (kcal/mol) |
| --- | --- | --- |
| 1 | C1-N2-C4-C5 152°; N2-C4-C5-F6 69° | 0.00 |
| 2 | C1-N2-C4-C5 62°; N2-C4-C5-F6 67° | 0.62 |
| 3 | C1-N2-C4-C5 -70°; N2-C4-C5-F6 178° | 1.06 |
| 4 | C1-N2-C4-C5 67°; N2-C4-C5-F6 -75° | 1.57 |
| 5 | C1-N2-C4-C5 -65°; N2-C4-C5-F6 154° | 2.62 |

**N#CCC#COc1ccccc1**

| conformer | shape | ΔE (kcal/mol) |
| --- | --- | --- |
| 1 | C5-O6-C7-C8 1° | 0.00 |
| 2 | C5-O6-C7-C8 179° | 0.17 |
| 3 | C5-O6-C7-C8 178° | 0.50 |
| 4 | C5-O6-C7-C8 178° | 0.58 |
| 5 | C5-O6-C7-C8 -180° | 0.75 |